# Reaction thermochemistry (computed, isolated molecules, 298.15 K, ±2 kJ/mol)

{"reaction": "NN1CCC(CO)C1 + C (methane) -> CC1CCN(N)C1 + CO (methanol)", "type": "exchange of groups with methane", "delta_h_kj_per_mol": 34, "delta_g_kj_per_mol": 22}
{"reaction": "NN1CCC(CO)C1 + ClCl (chlorine) -> NN1CCC(CO)C1Cl + Cl (hydrogen chloride)", "type": "chlorination of a saturated carbon", "delta_h_kj_per_mol": -151, "delta_g_kj_per_mol": -149}
{"reaction": "NN1CCC(CO)C1 -> C=C1CCN(N)C1 + O (water)", "type": "loss of water", "delta_h_kj_per_mol": 39, "delta_g_kj_per_mol": -10}
{"reaction": "NN1CCC(CO)C1 + ClCl (chlorine) -> NN1CCC(Cl)(CO)C1 + Cl (hydrogen chloride)", "type": "chlorination of a saturated carbon", "delta_h_kj_per_mol": -132, "delta_g_kj_per_mol": -130}
{"reaction": "NN1CCC(CO)C1 -> NN1CCC(C=O)C1 + [H][H] (hydrogen)", "type": "loss of hydrogen from the alcohol", "delta_h_kj_per_mol": 81, "delta_g_kj_per_mol": 41}
{"reaction": "C1COOO1 + ClCl (chlorine) -> ClC1COOO1 + Cl (hydrogen chloride)", "type": "chlorination of a saturated carbon", "delta_h_kj_per_mol": -129, "delta_g_kj_per_mol": -126}